**Loss of water by substituent (computed, gas phase, 298.15 K, from a machine-learned potential, ±0.03 eV)**

substituent: molecule, product, reaction enthalpy (eV)
isopropenyl: C=C(C)C(O)(C#N)CCC, C=C(C)C(C#N)=CCC + O, 0.091
4-cyanophenyl: CCCC(O)(C#N)c1ccc(C#N)cc1, CCC=C(C#N)c1ccc(C#N)cc1 + O, 0.177
methoxycarbonyl: CCCC(O)(C#N)C(=O)OC, CCC=C(C#N)C(=O)OC + O, 0.206
H: CCCC(O)C#N, CCC=CC#N + O, 0.214
phenoxy: CCCC(O)(C#N)Oc1ccccc1, CCC=C(C#N)Oc1ccccc1 + O, 0.542